Bonds broken and formed (computed, isolated molecules, 298.15 K, bond dissociation enthalpies in kJ/mol, ±2 kJ/mol):

CN(C)C(=O)CC1CC1 + [H][H] (hydrogen) -> C (methane) + CNC(=O)CC1CC1; broken C-N in CN(C)C(=O)CC1CC1 367, H-H in [H][H] (hydrogen) 435; formed C-H in C (methane) 438, N-H in CNC(=O)CC1CC1 451; ΔH 802 - 889 = -87 kJ/mol

CN(C)C(=O)CC1CO1 + O (water) -> OC1CO1 (hydroxyoxirane) + CC(=O)N(C)C; broken C-C in CN(C)C(=O)CC1CO1 390, O-H in O (water) 496; formed C-O in OC1CO1 (hydroxyoxirane) 442, C-H in CC(=O)N(C)C 414; ΔH 886 - 856 = 30 kJ/mol